# Proton affinities of CS(=O)c1cccs1, calculated (isolated molecules, 298.15 K, from a machine-learned potential, ±1.9 kJ/mol)

{"ion_formed": "CS(=[OH+])c1cccs1", "atom": "O", "proton_affinity_kj_per_mol": 897}